Calculated positions (Å) and forces (eV/Å, ±0.009), distorted molecules. Atoms in the order of the SMILES, hydrogens last

CC(C)(C)C[C@H](N)S(C)(=O)=O

Energy above the relaxed shape: 4.54 eV

atom  x (Å)  y (Å)  z (Å)  Fx (eV/Å)  Fy (eV/Å)  Fz (eV/Å)
C1    2.48   1.03   0.09   1.84       -6.47      -2.76
C2    1.49   -0.07  0.09   -4.08      -3.08      3.76
C3    1.86   -1.42  -0.50  3.93       6.33       -4.69
C4    1.22   -0.50  1.65   0.36       -4.29      -3.62
C5    0.11   0.44   -0.45  2.44       1.17       3.18
C6    -1.05  -0.44  -0.24  -1.63      -0.64      -6.26
N7    -1.09  -1.50  -1.54  6.90       5.21       1.46
S8    -2.59  0.52   -0.57  7.52       7.51       -1.63
C9    -2.65  1.41   0.94   -2.62      2.15       0.55
O10   -2.41  1.56   -1.66  -0.05      -2.68      2.72
O11   -3.59  -0.35  -0.69  -6.63      -5.60      -0.42
H12   2.59   1.20   -0.94  0.79       1.43       -1.27
H13   2.25   1.71   0.72   -1.79      5.09       3.42
H14   3.34   0.53   0.51   0.87       0.30       -0.32
H15   1.26   -2.20  -0.62  -3.06      -2.94      0.09
H16   2.84   -1.65  -0.23  1.61       -0.96      1.21
H17   2.17   -1.06  -1.65  -1.00      -1.18      2.00
H18   0.87   0.29   2.19   -0.92      1.84       1.91
H19   0.54   -1.51  1.67   1.17       2.71       0.12
H20   2.18   -0.93  1.93   0.11       0.50       0.77
H21   -0.01  1.35   0.25   -0.15      -0.75      -1.63
H22   0.38   0.68   -1.45  -0.95      0.59       -0.94
H23   -1.24  -0.91  0.69   0.27       -0.72      0.60
H24   -1.87  -1.93  -1.45  -6.42      -3.46      0.25
H25   -1.01  -0.99  -2.46  -0.43      -0.43      1.75
H26   -2.68  0.74   1.82   0.24       0.27       -0.47
H27   -3.68  1.99   0.89   2.11       -1.18      0.15
H28   -1.86  2.19   0.96   -0.44      -0.76      0.08

FC1C=CNC=C1

Energy above the relaxed shape: 5.44 eV

atom  x (Å)  y (Å)  z (Å)  Fx (eV/Å)  Fy (eV/Å)  Fz (eV/Å)
F1    1.24   0.43   -1.84  0.94       3.37       -3.55
C2    0.76   -0.33  -0.91  9.39       -6.56      0.87
C3    -0.51  -0.77  -1.10  -4.64      3.50       5.57
C4    -1.24  -0.11  -0.11  -7.15      -1.84      -2.81
N5    -0.97  0.61   1.01   1.79       0.25       0.28
C6    0.44   0.64   1.26   0.44       2.75       2.14
C7    1.40   0.15   0.39   -10.84     0.80       0.33
H8    1.48   -1.41  -1.11  -1.39      2.05       0.39
H9    -0.99  -1.36  -1.81  -0.22      -0.82      -1.17
H10   -2.83  -0.25  -0.35  4.10       0.35       0.95
H11   -1.66  1.16   1.61   1.54       -1.53      -1.76
H12   0.65   1.36   2.22   -0.16      -2.29      -2.33
H13   2.29   0.22   0.73   6.20       -0.05      1.09